Conformers, computed (gas phase, atoms numbered as in the SMILES, hydrogens last, ±0.1 kcal/mol):

**O=COC(=O)[C@]1(F)CCC[C@H](B(O)OCCO)[C@H]1COC(F)(F)F**

conformer: shape, energy above the lowest (kcal/mol)
1: O1-C2-O3-C4 179°; C2-O3-C4-O5 -1°; O3-C4-C6-F7 -178°; C10-C11-B12-O13 -54°; C11-B12-O13-H33 -179°; C4 on C6 equatorial; F7 on C6 axial; B12 on C11 equatorial; C19 on C18 equatorial; hydrogen bond O17-H···O20 2.29 Å, 0.00
2: O1-C2-O3-C4 18°; C2-O3-C4-O5 49°; O3-C4-C6-F7 15°; C10-C11-B12-O13 -59°; C11-B12-O13-H33 -179°; C4 on C6 equatorial; F7 on C6 axial; B12 on C11 equatorial; C19 on C18 equatorial, 1.54
3: O1-C2-O3-C4 -173°; C2-O3-C4-O5 8°; O3-C4-C6-F7 32°; C10-C11-B12-O13 -66°; C11-B12-O13-H33 179°; C4 on C6 equatorial; F7 on C6 axial; B12 on C11 equatorial; C19 on C18 equatorial, 2.57
4: O1-C2-O3-C4 -180°; C2-O3-C4-O5 0°; O3-C4-C6-F7 -176°; C10-C11-B12-O13 -6°; C11-B12-O13-H33 0°; C4 on C6 equatorial; F7 on C6 axial; B12 on C11 equatorial; C19 on C18 equatorial, 4.24
5: O1-C2-O3-C4 -168°; C2-O3-C4-O5 18°; O3-C4-C6-F7 14°; C10-C11-B12-O13 -47°; C11-B12-O13-H33 4°, 7.47

**O=COC(=O)[C@]1(F)CCC[C@H](B(O)OCCO)[C@@H]1COC(F)(F)F**

1: O1-C2-O3-C4 180°; C2-O3-C4-O5 0°; O3-C4-C6-F7 50°; C10-C11-B12-O13 164°; C11-B12-O13-H33 0°; C4 on C6 axial; F7 on C6 equatorial; B12 on C11 axial; C19 on C18 equatorial; hydrogen bond O13-H···O20 2.05 Å, 0.00
2: O1-C2-O3-C4 18°; C2-O3-C4-O5 21°; O3-C4-C6-F7 -43°; C10-C11-B12-O13 -168°; C11-B12-O13-H33 175°; C4 on C6 axial; F7 on C6 equatorial; B12 on C11 axial; C19 on C18 equatorial; hydrogen bond O17-H···O5 2.17 Å, 3.24
3: O1-C2-O3-C4 14°; C2-O3-C4-O5 23°; O3-C4-C6-F7 -49°; C10-C11-B12-O13 16°; C11-B12-O13-H33 -3°; C4 on C6 equatorial; F7 on C6 axial; B12 on C11 equatorial; C19 on C18 axial, 3.71
4: O1-C2-O3-C4 20°; C2-O3-C4-O5 43°; O3-C4-C6-F7 -43°; C10-C11-B12-O13 172°; C11-B12-O13-H33 4°; C4 on C6 equatorial; F7 on C6 axial; B12 on C11 equatorial; C19 on C18 axial, 5.32
5: O1-C2-O3-C4 22°; C2-O3-C4-O5 35°; O3-C4-C6-F7 164°; C10-C11-B12-O13 -4°; C11-B12-O13-H33 178°; C4 on C6 equatorial; F7 on C6 axial; B12 on C11 equatorial; C19 on C18 axial, 7.67

**O=COC(=O)[C@]1(F)CCC[C@@H](B(O)OCCO)[C@@H]1COC(F)(F)F**

1: O1-C2-O3-C4 174°; C2-O3-C4-O5 -8°; O3-C4-C6-F7 146°; C10-C11-B12-O13 108°; C11-B12-O13-H33 -6°; C4 on C6 equatorial; F7 on C6 axial; B12 on C11 axial; C19 on C18 axial; hydrogen bond O17-H···O13 2.29 Å, 0.00
2: O1-C2-O3-C4 -167°; C2-O3-C4-O5 16°; O3-C4-C6-F7 34°; C10-C11-B12-O13 -81°; C11-B12-O13-H33 -5°; C4 on C6 axial; F7 on C6 equatorial; B12 on C11 equatorial; C19 on C18 equatorial, 1.64
3: O1-C2-O3-C4 174°; C2-O3-C4-O5 -8°; O3-C4-C6-F7 143°; C10-C11-B12-O13 111°; C11-B12-O13-H33 -178°, 4.66
4: O1-C2-O3-C4 19°; C2-O3-C4-O5 42°; O3-C4-C6-F7 -48°; C10-C11-B12-O13 -11°; C11-B12-O13-H33 -177°; C4 on C6 equatorial; F7 on C6 axial; B12 on C11 axial; C19 on C18 axial, 4.84
5: O1-C2-O3-C4 -169°; C2-O3-C4-O5 -124°; O3-C4-C6-F7 -17°; C10-C11-B12-O13 -124°; C11-B12-O13-H33 -4°; C4 on C6 axial; F7 on C6 equatorial; B12 on C11 equatorial; C19 on C18 equatorial, 7.54

**O=COC(=O)[C@H]1S[C@H](NO)C[C@H]2CCC[C@@H]2[C@H]1B(O)O**

1: O1-C2-O3-C4 173°; C2-O3-C4-O5 -22°; O3-C4-C6-S7 -168°; S7-C8-N9-O10 72°; C8-N9-O10-H25 -92°, 0.00
2: O1-C2-O3-C4 17°; C2-O3-C4-O5 39°; O3-C4-C6-S7 -62°; S7-C8-N9-O10 162°; C8-N9-O10-H25 127°, 3.74
3: O1-C2-O3-C4 -24°; C2-O3-C4-O5 -24°; O3-C4-C6-S7 -27°; S7-C8-N9-O10 163°; C8-N9-O10-H25 126°, 3.86
4: O1-C2-O3-C4 171°; C2-O3-C4-O5 13°; O3-C4-C6-S7 -60°; S7-C8-N9-O10 -74°; C8-N9-O10-H25 -126°, 4.37
5: O1-C2-O3-C4 -170°; C2-O3-C4-O5 8°; O3-C4-C6-S7 178°; S7-C8-N9-O10 175°; C8-N9-O10-H25 -123°, 5.15

**O=COC(=O)[C@H]1S[C@H](NO)C[C@H]2CCC[C@@H]2[C@@H]1B(O)O**

1: O1-C2-O3-C4 -173°; C2-O3-C4-O5 23°; O3-C4-C6-S7 64°; S7-C8-N9-O10 81°; C8-N9-O10-H25 -112°, 0.00
2: O1-C2-O3-C4 -179°; C2-O3-C4-O5 0°; O3-C4-C6-S7 170°; S7-C8-N9-O10 -70°; C8-N9-O10-H25 -125°, 0.07
3: O1-C2-O3-C4 178°; C2-O3-C4-O5 -3°; O3-C4-C6-S7 171°; S7-C8-N9-O10 -54°; C8-N9-O10-H25 -123°, 1.93
4: O1-C2-O3-C4 176°; C2-O3-C4-O5 -6°; O3-C4-C6-S7 -67°; S7-C8-N9-O10 -77°; C8-N9-O10-H25 -127°, 3.27
5: O1-C2-O3-C4 179°; C2-O3-C4-O5 -2°; O3-C4-C6-S7 -46°; S7-C8-N9-O10 153°; C8-N9-O10-H25 125°, 4.89

**O=COC(=O)[C@H]1S[C@H](NO)C[C@@H]2CCC[C@H]2[C@H]1B(O)O**

1: O1-C2-O3-C4 -174°; C2-O3-C4-O5 13°; O3-C4-C6-S7 75°; S7-C8-N9-O10 73°; C8-N9-O10-H25 -101°, 0.00
2: O1-C2-O3-C4 175°; C2-O3-C4-O5 -13°; O3-C4-C6-S7 180°; S7-C8-N9-O10 -62°; C8-N9-O10-H25 -128°, 0.88
3: O1-C2-O3-C4 -19°; C2-O3-C4-O5 -30°; O3-C4-C6-S7 179°; S7-C8-N9-O10 -62°; C8-N9-O10-H25 -128°, 4.84